# Computed proton affinity by substituent (isolated molecules, 298.15 K, ±3 kJ/mol)

substituent,molecule,product,proton affinity (kJ/mol)
nitro,O=C(C[N+](=O)[O-])OP(=O)(O)O,O=C(C[N+](=O)[O-])OP(=O)(O)[OH2+],705
cyano,N#CCC(=O)OP(=O)(O)O,N#CCC(=O)OP(=O)(O)[OH2+],706
carboxy,O=C(O)CC(=O)OP(=O)(O)O,O=C(O)CC(=O)OP(=O)(O)[OH2+],739
formyl,O=CCC(=O)OP(=O)(O)O,O=CCC(=O)OP(=O)(O)[OH2+],748
acetoxy,CC(=O)OCC(=O)OP(=O)(O)O,CC(=O)OCC(=O)OP(=O)(O)[OH2+],748
benzyl,O=C(CCc1ccccc1)OP(=O)(O)O,O=C(CCc1ccccc1)OP(=O)(O)[OH2+],751
cyanomethyl,N#CCCC(=O)OP(=O)(O)O,N#CCCC(=O)OP(=O)(O)[OH2+],754
2-oxopropyl,CC(=O)CCC(=O)OP(=O)(O)O,CC(=O)CCC(=O)OP(=O)(O)[OH2+],777